# Calculated reaction enthalpies from bond strengths (isolated molecules, 298.15 K, bond dissociation enthalpies in kcal/mol, from a machine-learned potential, ±0.5 kcal/mol)

COc1cncc(C(C)=O)c1 + F (hydrogen fluoride) -> CC(=O)F + COc1cccnc1 (3-methoxypyridine)
Broken: C-C in COc1cncc(C(C)=O)c1 98.2, F-H in F (hydrogen fluoride) 136.3
Formed: C-F in CC(=O)F 121.7, C-H in COc1cccnc1 (3-methoxypyridine) 112.6
ΔH = 234.5 - 234.3 = 0.2 kcal/mol